Deprotonation enthalpies, computed (gas phase, 298.15 K, ±0.03 eV)

O=C(CCCO)C(=O)Cc1ccco1:

ion formed                  atom  deprotonation enthalpy (eV)
O=C([CH-]c1ccco1)C(=O)CCCO  C     14.776
O=C([CH-]CCO)C(=O)Cc1ccco1  C     15.021

O=C(CCl)C(=O)CC(F)F:

ion formed               atom  deprotonation enthalpy (eV)
O=C([CH-]C(F)F)C(=O)CCl  C     14.368
O=C([CH-]Cl)C(=O)CC(F)F  C     14.488

O=C(CCl)C(=O)Cc1ccncc1:

ion formed                  atom  deprotonation enthalpy (eV)
O=C([CH-]c1ccncc1)C(=O)CCl  C     14.073
O=C([CH-]Cl)C(=O)Cc1ccncc1  C     14.541

O=C(CF)C(=O)CCc1ccccc1:

ion formed                  atom  deprotonation enthalpy (eV)
O=C([CH-]Cc1ccccc1)C(=O)CF  C     14.791
O=C([CH-]F)C(=O)CCc1ccccc1  C     14.969

O=C(COc1ccccc1)C(=O)COC(F)(F)F:

ion formed                          atom  deprotonation enthalpy (eV)
O=C([CH-]Oc1ccccc1)C(=O)COC(F)(F)F  C     14.437
O=C([CH-]OC(F)(F)F)C(=O)COc1ccccc1  C     14.460

O=C(COc1ccccc1)C(=O)Cc1cccs1:

ion formed                        atom  deprotonation enthalpy (eV)
O=C([CH-]c1cccs1)C(=O)COc1ccccc1  C     14.345
O=C([CH-]Oc1ccccc1)C(=O)Cc1cccs1  C     14.741